Calculated positions (Å), relaxed molecules. Atoms in the order of the SMILES, hydrogens last

# FBCc1cccs1

14
FBCc1cccs1
F 2.862 -1.093 0.014
B 2.053 -0.550 0.907
C 1.372 0.825 0.593
C -0.009 0.440 0.129
C -0.382 -0.030 -1.102
C -1.763 -0.364 -1.174
C -2.413 -0.155 0.007
S -1.351 0.452 1.206
H 1.829 -1.177 1.896
H 1.885 1.370 -0.198
H 1.307 1.463 1.474
H 0.311 -0.126 -1.925
H -2.248 -0.737 -2.063
H -3.454 -0.314 0.234

# NC(=O)[C@H]1O[C@@H]1C=O

13
NC(=O)[C@H]1O[C@@H]1C=O
N -1.008 -1.256 -1.492
C -1.252 -0.039 -0.955
O -1.937 0.825 -1.461
C -0.552 0.213 0.351
O 0.118 -0.882 0.960
C 0.919 0.162 0.396
C 1.622 1.008 1.400
O 2.656 1.578 1.165
H -1.494 -1.508 -2.333
H -0.576 -1.966 -0.930
H -1.081 0.881 1.020
H 1.470 -0.092 -0.502
H 1.118 1.073 2.379